Acidities, calculated (gas phase, 298.15 K, ±0.5 kcal/mol)

**CSC(=O)CNC(C)=O**

| ion formed | atom | deprotonation enthalpy (kcal/mol) |
| --- | --- | --- |
| CSC(=O)C[N-]C(C)=O | N | 349.9 |
| CSC(=O)[CH-]NC(C)=O | C | 350.0 |
| [CH2-]C(=O)NCC(=O)SC | C | 372.7 |

**CSC(=O)CP(C)C**

| ion formed | atom | deprotonation enthalpy (kcal/mol) |
| --- | --- | --- |
| CSC(=O)[CH-]P(C)C | C | 350.7 |